## Bond strengths, calculated (isolated molecules, 298.15 K, ±1.8 kJ/mol)

### NCC=CCS

bond	radicals formed	bond dissociation enthalpy (kJ/mol)
C-S	[CH2]C=CCN + [SH] (sulfanyl radical)	253.6
C-N	[NH2] (amino radical) + [CH2]C=CCS	295.5
C-H	N[CH]C=CCS + [H] (hydrogen atom)	327.1
C-H	NCC=C[CH]S + [H] (hydrogen atom)	347.8
S-H	NCC=CC[S] + [H] (hydrogen atom)	366.6
C-C	[CH2]N + [CH]=CCS	393.5
C-C	[CH]=CCN + [CH2]S	398.9
N-H	[NH]CC=CCS + [H] (hydrogen atom)	420.3
C-H	NCC=[C]CS + [H] (hydrogen atom)	453.9
C-H	NC[C]=CCS + [H] (hydrogen atom)	457.9

### NCC=CP(=O)(O)O

bond	radicals formed	bond dissociation enthalpy (kJ/mol)
C-N	[NH2] (amino radical) + [CH2]C=CP(=O)(O)O	309.8
C-H	N[CH]C=CP(=O)(O)O + [H] (hydrogen atom)	312.2
C-C	[CH2]N + [CH]=CP(=O)(O)O	407.1
N-H	[NH]CC=CP(=O)(O)O + [H] (hydrogen atom)	426.3
C-P	[CH]=CCN + O=[P](O)O	442.4
C-H	NCC=[C]P(=O)(O)O + [H] (hydrogen atom)	445.7
C-H	NC[C]=CP(=O)(O)O + [H] (hydrogen atom)	447.1
O-H	NCC=CP([O])(=O)O + [H] (hydrogen atom)	481.8
O-P	NCC=C[P](=O)O + [OH] (hydroxyl radical)	514.5

### NCCC=CBr

bond	radicals formed	bond dissociation enthalpy (kJ/mol)
C-C	[CH2]N + [CH2]C=CBr	282.2
C-Br	[CH]=CCCN + [Br] (bromine atom)	339.4
C-N	[NH2] (amino radical) + [CH2]CC=CBr	362.7
C-H	NC[CH]C=CBr + [H] (hydrogen atom)	363.0
C-H	N[CH]CC=CBr + [H] (hydrogen atom)	385.3
N-H	[NH]CCC=CBr + [H] (hydrogen atom)	418.4
C-C	[CH2]CN + [CH]=CBr	424.3
C-H	NCC[C]=CBr + [H] (hydrogen atom)	442.8
C-H	NCCC=[C]Br + [H] (hydrogen atom)	454.9

### NCCC=CC(=O)O

bond	radicals formed	bond dissociation enthalpy (kJ/mol)
C-C	[CH2]N + [CH2]C=CC(=O)O	278.1
C-H	NC[CH]C=CC(=O)O + [H] (hydrogen atom)	353.4
C-N	[NH2] (amino radical) + [CH2]CC=CC(=O)O	361.9
C-H	N[CH]CC=CC(=O)O + [H] (hydrogen atom)	387.5
N-H	[NH]CCC=CC(=O)O + [H] (hydrogen atom)	420.1
C-C	[CH2]CN + [CH]=CC(=O)O	434.4
C-C	[CH]=CCCN + O=[C]O	441.8
C-H	NCC[C]=CC(=O)O + [H] (hydrogen atom)	450.6
C-O	NCCC=C[C]=O + [OH] (hydroxyl radical)	454.6
O-H	NCCC=CC([O])=O + [H] (hydrogen atom)	458.2
C-H	NCCC=[C]C(=O)O + [H] (hydrogen atom)	463.7